Bond lengths and angles (computed, gas phase, atoms numbered as in the SMILES, hydrogens last):

**CS(=O)(=O)CC(=O)CCC#N**

{"bond": "C1-S2", "length_angstrom": 1.761}
{"bond": "S2=O3", "length_angstrom": 1.431}
{"bond": "S2=O4", "length_angstrom": 1.435}
{"bond": "S2-C5", "length_angstrom": 1.794}
{"bond": "C5-C6", "length_angstrom": 1.512}
{"bond": "C6=O7", "length_angstrom": 1.210}
{"bond": "C6-C8", "length_angstrom": 1.512}
{"bond": "C8-C9", "length_angstrom": 1.526}
{"bond": "C9-C10", "length_angstrom": 1.464}
{"bond": "C10#N11", "length_angstrom": 1.156}

{"angle": "C1-S2-O3", "value_degrees": 109.0}
{"angle": "C1-S2-O4", "value_degrees": 108.4}
{"angle": "C1-S2-C5", "value_degrees": 104.3}
{"angle": "O3-S2-O4", "value_degrees": 120.2}
{"angle": "O3-S2-C5", "value_degrees": 106.5}
{"angle": "O4-S2-C5", "value_degrees": 107.3}
{"angle": "S2-C5-C6", "value_degrees": 112.3}
{"angle": "C5-C6-O7", "value_degrees": 120.2}
{"angle": "C5-C6-C8", "value_degrees": 117.8}
{"angle": "O7-C6-C8", "value_degrees": 122.1}
{"angle": "C6-C8-C9", "value_degrees": 111.3}
{"angle": "C8-C9-C10", "value_degrees": 110.3}
{"angle": "C9-C10-N11", "value_degrees": 176.9}

**CC(=O)NCC(C)(C)Cl**

{"bond": "C1-C2", "length_angstrom": 1.508}
{"bond": "C2=O3", "length_angstrom": 1.219}
{"bond": "C2-N4", "length_angstrom": 1.362}
{"bond": "N4-C5", "length_angstrom": 1.440}
{"bond": "C5-C6", "length_angstrom": 1.527}
{"bond": "C6-C7", "length_angstrom": 1.516}
{"bond": "C6-C8", "length_angstrom": 1.515}
{"bond": "C6-Cl9", "length_angstrom": 1.820}

{"angle": "C1-C2-O3", "value_degrees": 122.2}
{"angle": "C1-C2-N4", "value_degrees": 115.2}
{"angle": "O3-C2-N4", "value_degrees": 122.6}
{"angle": "C2-N4-C5", "value_degrees": 121.9}
{"angle": "N4-C5-C6", "value_degrees": 114.2}
{"angle": "C5-C6-C7", "value_degrees": 109.8}
{"angle": "C5-C6-C8", "value_degrees": 112.4}
{"angle": "C5-C6-Cl9", "value_degrees": 107.0}
{"angle": "C7-C6-C8", "value_degrees": 112.0}
{"angle": "C7-C6-Cl9", "value_degrees": 107.6}
{"angle": "C8-C6-Cl9", "value_degrees": 107.8}

**C[P@](C/N=C\c1ccccc1)c1csc(C(F)(F)F)c1Br**

{"bond": "C1-P2", "length_angstrom": 1.832}
{"bond": "P2-C3", "length_angstrom": 1.862}
{"bond": "C3-N4", "length_angstrom": 1.444}
{"bond": "N4=C5", "length_angstrom": 1.276}
{"bond": "C5-C6", "length_angstrom": 1.484}
{"bond": "C6:C7", "length_angstrom": 1.396}
{"bond": "C7:C8", "length_angstrom": 1.390}
{"bond": "C8:C9", "length_angstrom": 1.390}
{"bond": "C9:C10", "length_angstrom": 1.391}
{"bond": "C10:C11", "length_angstrom": 1.389}
{"bond": "P2-C12", "length_angstrom": 1.822}
{"bond": "C12:C13", "length_angstrom": 1.372}
{"bond": "C13:S14", "length_angstrom": 1.707}
{"bond": "S14:C15", "length_angstrom": 1.714}
{"bond": "C15-C16", "length_angstrom": 1.493}
{"bond": "C16-F17", "length_angstrom": 1.340}
{"bond": "C16-F18", "length_angstrom": 1.334}
{"bond": "C16-F19", "length_angstrom": 1.336}
{"bond": "C15:C20", "length_angstrom": 1.367}
{"bond": "C20-Br21", "length_angstrom": 1.873}
{"bond": "C11:C6", "length_angstrom": 1.396}
{"bond": "C20:C12", "length_angstrom": 1.429}

{"angle": "C1-P2-C3", "value_degrees": 100.8}
{"angle": "C1-P2-C12", "value_degrees": 100.5}
{"angle": "C3-P2-C12", "value_degrees": 99.1}
{"angle": "P2-C3-N4", "value_degrees": 111.9}
{"angle": "C3-N4-C5", "value_degrees": 120.9}
{"angle": "N4-C5-C6", "value_degrees": 129.8}
{"angle": "C5-C6-C7", "value_degrees": 122.7}
{"angle": "C5-C6-C11", "value_degrees": 118.2}
{"angle": "C7-C6-C11", "value_degrees": 119.1}
{"angle": "C6-C7-C8", "value_degrees": 120.3}
{"angle": "C7-C8-C9", "value_degrees": 120.2}
{"angle": "C8-C9-C10", "value_degrees": 119.8}
{"angle": "C9-C10-C11", "value_degrees": 120.0}
{"angle": "C10-C11-C6", "value_degrees": 120.6}

**COc1c(S)ccc2ccccc12**

{"bond": "C1-O2", "length_angstrom": 1.429}
{"bond": "O2-C3", "length_angstrom": 1.374}
{"bond": "C3:C4", "length_angstrom": 1.377}
{"bond": "C4-S5", "length_angstrom": 1.759}
{"bond": "C4:C6", "length_angstrom": 1.417}
{"bond": "C6:C7", "length_angstrom": 1.367}
{"bond": "C7:C8", "length_angstrom": 1.417}
{"bond": "C8:C9", "length_angstrom": 1.415}
{"bond": "C9:C10", "length_angstrom": 1.371}
{"bond": "C10:C11", "length_angstrom": 1.412}
{"bond": "C11:C12", "length_angstrom": 1.372}
{"bond": "C12:C13", "length_angstrom": 1.417}
{"bond": "C13:C3", "length_angstrom": 1.420}
{"bond": "C13:C8", "length_angstrom": 1.418}

{"angle": "C1-O2-C3", "value_degrees": 112.0}
{"angle": "O2-C3-C4", "value_degrees": 120.3}
{"angle": "O2-C3-C13", "value_degrees": 118.7}
{"angle": "C4-C3-C13", "value_degrees": 120.9}
{"angle": "C3-C4-S5", "value_degrees": 122.4}
{"angle": "C3-C4-C6", "value_degrees": 119.6}
{"angle": "S5-C4-C6", "value_degrees": 118.0}
{"angle": "C4-C6-C7", "value_degrees": 120.7}
{"angle": "C6-C7-C8", "value_degrees": 120.8}
{"angle": "C7-C8-C9", "value_degrees": 122.0}
{"angle": "C7-C8-C13", "value_degrees": 119.1}
{"angle": "C9-C8-C13", "value_degrees": 119.0}
{"angle": "C8-C9-C10", "value_degrees": 120.7}
{"angle": "C9-C10-C11", "value_degrees": 120.1}

**C=Cc1cccc(NNP(C)C)c1**

{"bond": "C1=C2", "length_angstrom": 1.336}
{"bond": "C2-C3", "length_angstrom": 1.470}
{"bond": "C3:C4", "length_angstrom": 1.398}
{"bond": "C4:C5", "length_angstrom": 1.388}
{"bond": "C5:C6", "length_angstrom": 1.389}
{"bond": "C6:C7", "length_angstrom": 1.395}
{"bond": "C7-N8", "length_angstrom": 1.403}
{"bond": "N8-N9", "length_angstrom": 1.400}
{"bond": "N9-P10", "length_angstrom": 1.705}
{"bond": "P10-C11", "length_angstrom": 1.836}
{"bond": "P10-C12", "length_angstrom": 1.826}
{"bond": "C7:C13", "length_angstrom": 1.393}
{"bond": "C13:C3", "length_angstrom": 1.396}

{"angle": "C1-C2-C3", "value_degrees": 126.4}
{"angle": "C2-C3-C4", "value_degrees": 122.7}
{"angle": "C2-C3-C13", "value_degrees": 118.1}
{"angle": "C4-C3-C13", "value_degrees": 119.3}
{"angle": "C3-C4-C5", "value_degrees": 119.8}
{"angle": "C4-C5-C6", "value_degrees": 120.9}
{"angle": "C5-C6-C7", "value_degrees": 119.8}
{"angle": "C6-C7-N8", "value_degrees": 118.9}
{"angle": "C6-C7-C13", "value_degrees": 119.4}
{"angle": "N8-C7-C13", "value_degrees": 121.6}
{"angle": "C7-N8-N9", "value_degrees": 117.1}
{"angle": "N8-N9-P10", "value_degrees": 120.8}
{"angle": "N9-P10-C11", "value_degrees": 103.6}
{"angle": "N9-P10-C12", "value_degrees": 99.3}

**C(=C\c1ccncc1)/OCC1CCC1**

{"bond": "C1=C2", "length_angstrom": 1.342}
{"bond": "C2-C3", "length_angstrom": 1.463}
{"bond": "C3:C4", "length_angstrom": 1.399}
{"bond": "C4:C5", "length_angstrom": 1.386}
{"bond": "C5:N6", "length_angstrom": 1.338}
{"bond": "N6:C7", "length_angstrom": 1.334}
{"bond": "C7:C8", "length_angstrom": 1.388}
{"bond": "C1-O9", "length_angstrom": 1.345}
{"bond": "O9-C10", "length_angstrom": 1.424}
{"bond": "C10-C11", "length_angstrom": 1.505}
{"bond": "C11-C12", "length_angstrom": 1.545}
{"bond": "C12-C13", "length_angstrom": 1.545}
{"bond": "C13-C14", "length_angstrom": 1.545}
{"bond": "C8:C3", "length_angstrom": 1.396}
{"bond": "C14-C11", "length_angstrom": 1.545}

{"angle": "C2-C1-O9", "value_degrees": 127.6}
{"angle": "C1-C2-C3", "value_degrees": 123.2}
{"angle": "C2-C3-C4", "value_degrees": 124.1}
{"angle": "C2-C3-C8", "value_degrees": 119.6}
{"angle": "C4-C3-C8", "value_degrees": 116.3}
{"angle": "C3-C4-C5", "value_degrees": 119.5}
{"angle": "C4-C5-N6", "value_degrees": 124.3}
{"angle": "C5-N6-C7", "value_degrees": 116.1}
{"angle": "N6-C7-C8", "value_degrees": 124.0}
{"angle": "C7-C8-C3", "value_degrees": 119.8}
{"angle": "C1-O9-C10", "value_degrees": 116.8}
{"angle": "O9-C10-C11", "value_degrees": 108.5}
{"angle": "C10-C11-C12", "value_degrees": 119.2}
{"angle": "C10-C11-C14", "value_degrees": 119.4}